Molecules relaxed and distorted: calculated positions (Å); atoms in the order of the SMILES, hydrogens last

CC[C@@H]1CC[C@H]1CO:

0.227 eV higher:
{"atoms": ["C", "C", "C", "C", "C", "C", "C", "O", "H", "H", "H", "H", "H", "H", "H", "H", "H", "H", "H", "H", "H", "H"],
 "positions": [[-0.528, -2.787, -0.631], [-1.021, -1.361, -0.327], [0.116, -0.412, -0.167], [1.071, -0.543, 1.002], [1.152, 1.015, 1.021], [-0.202, 1.07, 0.265], [-0.367, 2.157, -0.809], [-0.494, 3.419, -0.284], [-1.413, -3.483, -0.661], [0.097, -3.138, 0.16], [0.065, -2.811, -1.535], [-1.715, -1.029, -1.123], [-1.585, -1.364, 0.593], [0.687, -0.368, -1.135], [0.569, -0.909, 1.903], [2.013, -1.057, 0.863], [1.993, 1.406, 0.396], [1.185, 1.487, 1.994], [-1.03, 1.08, 0.974], [-1.283, 1.928, -1.368], [0.463, 2.088, -1.484], [0.29, 3.605, 0.263]]}

Relaxed:
{"atoms": ["C", "C", "C", "C", "C", "C", "C", "O", "H", "H", "H", "H", "H", "H", "H", "H", "H", "H", "H", "H", "H", "H"],
 "positions": [[-0.537, -2.785, -0.613], [-1.029, -1.374, -0.319], [0.11, -0.387, -0.192], [1.083, -0.511, 1.004], [1.144, 1.031, 1.054], [-0.184, 1.061, 0.262], [-0.368, 2.113, -0.801], [-0.518, 3.419, -0.263], [-1.364, -3.488, -0.693], [0.125, -3.136, 0.179], [0.021, -2.813, -1.55], [-1.711, -1.046, -1.107], [-1.604, -1.369, 0.612], [0.687, -0.358, -1.122], [0.565, -0.913, 1.876], [2.013, -1.055, 0.86], [1.967, 1.411, 0.445], [1.172, 1.509, 2.032], [-1.033, 1.073, 0.949], [-1.278, 1.923, -1.372], [0.476, 2.078, -1.499], [0.263, 3.613, 0.258]]}

NCCC(=O)[C@@H](O)S:

Relaxed:
{"atoms": ["N", "C", "C", "C", "O", "C", "O", "S", "H", "H", "H", "H", "H", "H", "H", "H", "H"],
 "positions": [[-0.908, -2.14, 0.239], [-0.157, -1.446, 1.281], [-0.185, 0.05, 1.03], [0.518, 0.441, -0.24], [1.163, -0.337, -0.914], [0.429, 1.886, -0.712], [1.476, 2.186, -1.567], [-1.236, 2.119, -1.443], [-1.097, -3.092, 0.519], [-0.347, -2.188, -0.603], [0.883, -1.778, 1.361], [-0.639, -1.642, 2.237], [-1.212, 0.413, 0.981], [0.31, 0.592, 1.843], [0.44, 2.574, 0.133], [1.763, 1.339, -1.934], [-1.196, 1.021, -2.21]]}

0.355 eV higher:
{"atoms": ["N", "C", "C", "C", "O", "C", "O", "S", "H", "H", "H", "H", "H", "H", "H", "H", "H"],
 "positions": [[-0.909, -2.162, 0.225], [-0.126, -1.48, 1.275], [-0.201, 0.065, 1.023], [0.523, 0.455, -0.24], [1.162, -0.341, -0.895], [0.449, 1.845, -0.67], [1.474, 2.199, -1.587], [-1.249, 2.118, -1.482], [-1.09, -3.089, 0.538], [-0.338, -2.203, -0.57], [0.891, -1.812, 1.335], [-0.631, -1.647, 2.272], [-1.2, 0.451, 1.023], [0.31, 0.587, 1.875], [0.453, 2.546, 0.098], [1.726, 1.34, -1.926], [-1.218, 1.045, -2.231]]}

C=C(/C=C/c1ccccc1)S(C)(=O)=O:

0.156 eV higher:
{"atoms": ["C", "C", "C", "C", "C", "C", "C", "C", "C", "C", "S", "C", "O", "O", "H", "H", "H", "H", "H", "H", "H", "H", "H", "H", "H", "H"],
 "positions": [[-0.238, 2.483, -2.586], [-0.673, 1.562, -1.715], [0.192, 0.929, -0.727], [-0.184, 0.15, 0.303], [0.728, -0.472, 1.265], [2.112, -0.555, 1.066], [2.93, -1.143, 2.019], [2.383, -1.665, 3.189], [1.012, -1.599, 3.395], [0.193, -1.011, 2.439], [-2.389, 1.109, -1.846], [-2.317, -0.562, -2.41], [-2.967, 1.11, -0.533], [-2.983, 1.896, -2.886], [-0.908, 2.92, -3.31], [0.793, 2.81, -2.556], [1.245, 1.151, -0.868], [-1.239, -0.011, 0.481], [2.552, -0.174, 0.155], [3.995, -1.202, 1.846], [3.024, -2.125, 3.929], [0.613, -1.973, 4.225], [-0.877, -0.958, 2.601], [-3.35, -0.901, -2.455], [-1.75, -1.158, -1.7], [-1.863, -0.581, -3.396]]}

Relaxed:
{"atoms": ["C", "C", "C", "C", "C", "C", "C", "C", "C", "C", "S", "C", "O", "O", "H", "H", "H", "H", "H", "H", "H", "H", "H", "H", "H", "H"],
 "positions": [[-0.238, 2.483, -2.586], [-0.673, 1.562, -1.715], [0.192, 0.929, -0.727], [-0.184, 0.15, 0.303], [0.728, -0.472, 1.265], [2.112, -0.555, 1.066], [2.93, -1.143, 2.019], [2.383, -1.665, 3.189], [1.012, -1.599, 3.395], [0.193, -1.011, 2.439], [-2.389, 1.109, -1.846], [-2.317, -0.562, -2.41], [-2.967, 1.11, -0.533], [-2.983, 1.896, -2.886], [-0.908, 2.92, -3.31], [0.793, 2.81, -2.556], [1.245, 1.151, -0.868], [-1.239, -0.011, 0.481], [2.552, -0.174, 0.155], [3.995, -1.202, 1.846], [3.024, -2.125, 3.929], [0.578, -2.005, 4.298], [-0.877, -0.958, 2.601], [-3.35, -0.901, -2.455], [-1.75, -1.158, -1.7], [-1.863, -0.581, -3.396]]}

CS(=O)(=O)C[C@@H](CCO)C(=O)O:

0.551 eV higher:
{"atoms": ["C", "S", "O", "O", "C", "C", "C", "C", "O", "C", "O", "O", "H", "H", "H", "H", "H", "H", "H", "H", "H", "H", "H", "H"],
 "positions": [[0.106, -1.044, 3.068], [0.351, -1.088, 1.32], [-0.555, -1.898, 0.802], [1.744, -1.337, 1.072], [-0.032, 0.581, 0.807], [-0.624, 0.629, -0.599], [0.228, -0.019, -1.691], [1.633, 0.544, -1.734], [1.532, 1.965, -1.81], [-2.057, 0.136, -0.544], [-2.788, 0.292, 0.401], [-2.464, -0.434, -1.689], [-0.941, -0.838, 3.27], [0.379, -2.034, 3.428], [0.758, -0.292, 3.503], [-0.764, 0.971, 1.513], [0.89, 1.154, 0.873], [-0.709, 1.692, -0.841], [0.281, -1.097, -1.543], [-0.257, 0.156, -2.649], [2.195, 0.243, -0.846], [2.149, 0.145, -2.611], [2.414, 2.325, -1.908], [-3.387, -0.681, -1.549]]}

Relaxed:
{"atoms": ["C", "S", "O", "O", "C", "C", "C", "C", "O", "C", "O", "O", "H", "H", "H", "H", "H", "H", "H", "H", "H", "H", "H", "H"],
 "positions": [[0.106, -1.044, 3.068], [0.351, -1.088, 1.32], [-0.633, -1.968, 0.757], [1.744, -1.337, 1.072], [-0.032, 0.581, 0.807], [-0.624, 0.629, -0.599], [0.228, -0.019, -1.691], [1.633, 0.544, -1.734], [1.532, 1.965, -1.81], [-2.057, 0.136, -0.544], [-2.788, 0.292, 0.401], [-2.464, -0.434, -1.689], [-0.941, -0.838, 3.27], [0.379, -2.034, 3.428], [0.758, -0.292, 3.503], [-0.764, 0.971, 1.513], [0.89, 1.154, 0.873], [-0.709, 1.692, -0.841], [0.281, -1.097, -1.543], [-0.257, 0.156, -2.649], [2.195, 0.243, -0.846], [2.149, 0.145, -2.611], [2.414, 2.325, -1.908], [-3.387, -0.681, -1.549]]}

COc1ccc(/C=C/C=C\CC#N)cc1:

Relaxed:
{"atoms": ["C", "O", "C", "C", "C", "C", "C", "C", "C", "C", "C", "C", "N", "C", "C", "H", "H", "H", "H", "H", "H", "H", "H", "H", "H", "H", "H", "H"],
 "positions": [[-4.458, 3.21, -0.954], [-3.05, 3.304, -0.861], [-2.372, 2.154, -0.616], [-2.964, 0.907, -0.458], [-2.157, -0.202, -0.207], [-0.772, -0.101, -0.108], [0.01, -1.303, 0.16], [1.35, -1.394, 0.268], [2.009, -2.652, 0.546], [3.329, -2.868, 0.661], [4.402, -1.827, 0.499], [5.261, -1.751, 1.684], [5.937, -1.705, 2.621], [-0.2, 1.172, -0.271], [-0.982, 2.28, -0.521], [-4.813, 4.217, -1.149], [-4.891, 2.846, -0.021], [-4.757, 2.554, -1.773], [-4.033, 0.78, -0.525], [-2.625, -1.171, -0.084], [-0.568, -2.214, 0.284], [1.956, -0.505, 0.148], [1.354, -3.506, 0.673], [3.677, -3.868, 0.883], [3.985, -0.839, 0.316], [5.039, -2.071, -0.353], [0.871, 1.298, -0.198], [-0.542, 3.259, -0.644]]}

0.751 eV higher:
{"atoms": ["C", "O", "C", "C", "C", "C", "C", "C", "C", "C", "C", "C", "N", "C", "C", "H", "H", "H", "H", "H", "H", "H", "H", "H", "H", "H", "H", "H"],
 "positions": [[-4.414, 3.222, -1.009], [-3.008, 3.344, -0.868], [-2.378, 2.141, -0.635], [-2.942, 0.969, -0.469], [-2.189, -0.214, -0.207], [-0.743, -0.102, -0.112], [0.001, -1.289, 0.138], [1.355, -1.409, 0.289], [2.023, -2.672, 0.565], [3.309, -2.878, 0.67], [4.397, -1.829, 0.505], [5.259, -1.759, 1.674], [5.946, -1.706, 2.624], [-0.226, 1.215, -0.281], [-0.971, 2.267, -0.517], [-4.823, 4.228, -1.157], [-4.897, 2.877, -0.023], [-4.763, 2.529, -1.793], [-4.011, 0.817, -0.527], [-2.63, -1.201, -0.076], [-0.587, -2.246, 0.307], [1.931, -0.512, 0.122], [1.362, -3.474, 0.673], [3.633, -3.855, 0.89], [3.982, -0.841, 0.296], [5.04, -2.054, -0.346], [0.866, 1.261, -0.211], [-0.519, 3.245, -0.653]]}

N[C@@H]1N[C@H]1[SiH3]:

Relaxed:
{"atoms": ["N", "C", "N", "C", "Si", "H", "H", "H", "H", "H", "H", "H", "H"],
 "positions": [[-1.283, 0.647, -1.713], [-0.2, 0.12, -0.954], [-0.273, -1.258, -0.462], [-0.35, -0.107, 0.499], [1.06, 0.23, 1.656], [-2.158, 0.294, -1.348], [-1.218, 0.334, -2.674], [0.765, 0.458, -1.311], [0.655, -1.671, -0.43], [-1.358, 0.02, 0.881], [1.033, -0.693, 2.808], [1.021, 1.618, 2.155], [2.307, 0.007, 0.892]]}

0.128 eV higher:
{"atoms": ["N", "C", "N", "C", "Si", "H", "H", "H", "H", "H", "H", "H", "H"],
 "positions": [[-1.288, 0.592, -1.714], [-0.196, 0.098, -0.946], [-0.282, -1.291, -0.426], [-0.36, -0.123, 0.487], [1.055, 0.236, 1.636], [-2.148, 0.299, -1.327], [-1.244, 0.33, -2.716], [0.784, 0.469, -1.319], [0.656, -1.662, -0.419], [-1.362, 0.034, 0.91], [1.013, -0.694, 2.821], [1.024, 1.672, 2.176], [2.299, -0.004, 0.882]]}

c1csc(CCC[C@@H]2CO2)c1:

0.293 eV higher:
{"atoms": ["C", "C", "S", "C", "C", "C", "C", "C", "C", "O", "C", "H", "H", "H", "H", "H", "H", "H", "H", "H", "H", "H", "H"],
 "positions": [[-1.675, 2.564, -0.553], [-3.012, 2.101, -0.427], [-2.954, 0.362, -0.679], [-1.249, 0.305, -0.931], [-0.548, -0.995, -1.173], [-0.334, -1.814, 0.105], [0.574, -1.133, 1.122], [1.988, -0.983, 0.64], [2.842, 0.111, 1.091], [2.267, 0.133, -0.219], [-0.708, 1.557, -0.83], [-1.445, 3.612, -0.444], [-3.855, 2.589, -0.247], [-1.118, -1.595, -1.885], [0.415, -0.776, -1.637], [-1.304, -2.011, 0.568], [0.089, -2.785, -0.165], [0.183, -0.144, 1.373], [0.591, -1.721, 2.044], [2.478, -1.898, 0.317], [3.916, -0.013, 1.114], [2.431, 0.843, 1.776], [0.352, 1.733, -0.943]]}

Relaxed:
{"atoms": ["C", "C", "S", "C", "C", "C", "C", "C", "C", "O", "C", "H", "H", "H", "H", "H", "H", "H", "H", "H", "H", "H", "H"],
 "positions": [[-1.675, 2.564, -0.553], [-2.938, 2.059, -0.443], [-2.954, 0.362, -0.679], [-1.249, 0.305, -0.931], [-0.548, -0.995, -1.173], [-0.334, -1.814, 0.105], [0.574, -1.133, 1.122], [1.988, -0.983, 0.64], [2.842, 0.111, 1.091], [2.267, 0.133, -0.219], [-0.708, 1.557, -0.83], [-1.445, 3.612, -0.444], [-3.855, 2.589, -0.247], [-1.118, -1.595, -1.885], [0.415, -0.776, -1.637], [-1.304, -2.011, 0.568], [0.089, -2.785, -0.165], [0.183, -0.144, 1.373], [0.591, -1.721, 2.044], [2.478, -1.898, 0.317], [3.916, -0.013, 1.114], [2.431, 0.843, 1.776], [0.352, 1.733, -0.943]]}